# Isomers of C10H12O2, computed (gas phase, 298.15 K, from a machine-learned potential, ±0.9 kJ/mol)

isomer: relative enthalpy (kJ/mol)
C#CC[C@@H](/C=C/C(C)=O)OC=C: 0.0
C#CC[C@@H](/C=C\C(C)=O)OC=C: 3.1